# Enthalpies of isomers (calculated, isolated molecules, 298.15 K)

## C11H15Cl2NSi (±0.2 kcal/mol)

isomer: ΔH relative to the lowest isomer listed (kcal/mol)
C[Si](C)(C)c1cc2c(cn1)C[C@@H](Cl)[C@H]2Cl: 1.9
C[Si](C)(C)c1cc2c(cn1)C[C@@H](Cl)[C@@H]2Cl: 0.0

## C12H14O4S (±0.7 kcal/mol)

CC(=O)Oc1cc(S(C)(=O)=O)ccc1C1CC1: 22.5
CS(=O)(=O)[C@@H]1C[C@@H](Cc2ccccc2)C(=O)O1: 0.0

## C18H29FN2P2 (±0.3 kcal/mol)

CC(C)[C@@H]1C[C@@H](P(C)C)[C@@H](/N=C\c2cnccc2P(C)C)[C@H]1F: 5.5
CC(C)[C@@H]1C[C@@H](P(C)C)[C@@H](/N=C/c2cnccc2P(C)C)[C@H]1F: 1.9
CC(C)[C@@H]1C[C@@H](P(C)C)[C@@H](/N=C/c2cnccc2P(C)C)[C@@H]1F: 0.7
CC(C)[C@@H]1C[C@@H](P(C)C)[C@H](/N=C/c2cnccc2P(C)C)[C@@H]1F: 0.0